Bond dissociation enthalpy by substituent, computed (gas phase, 298.15 K, from a machine-learned potential, ±2 kJ/mol):

substituent: molecule; product; bond dissociation enthalpy (kJ/mol)
- propynyl: CC#CC(C=O)CCF; CC#C[C](C=O)CCF + [H]; 333
- mercapto: O=CC(S)CCF; O=C[C](S)CCF + [H]; 337
- cyano: N#CC(C=O)CCF; N#C[C](C=O)CCF + [H]; 357
- carbamoyl: NC(=O)C(C=O)CCF; NC(=O)[C](C=O)CCF + [H]; 359
- dimethylphosphino: CP(C)C(C=O)CCF; CP(C)[C](C=O)CCF + [H]; 359
- methyl: CC(C=O)CCF; C[C](C=O)CCF + [H]; 361
- cyclobutyl: O=CC(CCF)C1CCC1; O=C[C](CCF)C1CCC1 + [H]; 365
- H: O=CCCCF; O=C[CH]CCF + [H]; 383

- dimethylphosphoryl: C#CCc1cccc(P(C)(C)=O)c1; C#CCc1cc[c]c(P(C)(C)=O)c1 + [H]; 468
- difluoromethyl: C#CCc1cccc(C(F)F)c1; C#CCc1cc[c]c(C(F)F)c1 + [H]; 472
- 2-hydroxyethyl: C#CCc1cccc(CCO)c1; C#CCc1cc[c]c(CCO)c1 + [H]; 472
- diazomethyl: C#CCc1cccc(C=[N+]=[N-])c1; C#CCc1cc[c]c(C=[N+]=[N-])c1 + [H]; 474
- peroxycarboxy: C#CCc1cccc(C(=O)OO)c1; C#CCc1cc[c]c(C(=O)OO)c1 + [H]; 481
- dimethoxyphosphoryloxy: C#CCc1cccc(OP(=O)(OC)OC)c1; C#CCc1cc[c]c(OP(=O)(OC)OC)c1 + [H]; 482
- methylsulfonyloxy: C#CCc1cccc(OS(C)(=O)=O)c1; C#CCc1cc[c]c(OS(C)(=O)=O)c1 + [H]; 485

- vinyl: C=CC1CN(N(C)C)CCO1; C=C[C]1CN(N(C)C)CCO1 + [H]; 350
- mercapto: CN(C)N1CCOC(S)C1; CN(C)N1CCO[C](S)C1 + [H]; 397
- methylsulfonyl: CN(C)N1CCOC(S(C)(=O)=O)C1; CN(C)N1CCO[C](S(C)(=O)=O)C1 + [H]; 399
- dimethylamino: CN(C)C1CN(N(C)C)CCO1; CN(C)[C]1CN(N(C)C)CCO1 + [H]; 399
- methoxy: COC1CN(N(C)C)CCO1; CO[C]1CN(N(C)C)CCO1 + [H]; 401
- methyl: CC1CN(N(C)C)CCO1; C[C]1CN(N(C)C)CCO1 + [H]; 402
- amino: CN(C)N1CCOC(N)C1; CN(C)N1CCO[C](N)C1 + [H]; 403
- ethyl: CCC1CN(N(C)C)CCO1; CC[C]1CN(N(C)C)CCO1 + [H]; 403
- isopropyl: CC(C)C1CN(N(C)C)CCO1; CC(C)[C]1CN(N(C)C)CCO1 + [H]; 404
- chloro: CN(C)N1CCOC(Cl)C1; CN(C)N1CCO[C](Cl)C1 + [H]; 405
- hydroxymethyl: CN(C)N1CCOC(CO)C1; CN(C)N1CCO[C](CO)C1 + [H]; 409
- acetoxy: CC(=O)OC1CN(N(C)C)CCO1; CC(=O)O[C]1CN(N(C)C)CCO1 + [H]; 414